## Conformers (computed, gas phase, atoms numbered as in the SMILES, hydrogens last, machine-learned potential, ±0.4 kJ/mol)

### C#Cc1c(/C=C\c2cccnn2)noc1C

conformer  shape                                energy above the lowest (kJ/mol)
1          C3-C4-C5-C6 -44°; C5-C6-C7-C8 -40°   0.0
2          C3-C4-C5-C6 -170°; C5-C6-C7-C8 -4°   2.5
3          C3-C4-C5-C6 -163°; C5-C6-C7-C8 -13°  2.6
4          C3-C4-C5-C6 42°; C5-C6-C7-C8 -150°   5.0

### C#Cc1c(/C=N\c2ccccc2)ncc2scnc12

conformer  shape                               energy above the lowest (kJ/mol)
1          C3-C4-C5-N6 -141°; C5-N6-C7-C8 61°  0.0
2          C3-C4-C5-N6 -61°; C5-N6-C7-C8 134°  0.0

### C#Cc1c(C[C@@H](O)NN)cnn1[C@@H](CO)CNN

conformer  shape                                                                                                                         energy above the lowest (kJ/mol)
1          C3-C4-C5-C6 79°; C4-C5-C6-O7 59°; C5-C6-O7-H23 -45°; C5-C6-N8-N9 -70°; C6-N8-N9-H25 88°; hydrogen bond O15-H···N11 2.08 Å     0.0
2          C3-C4-C5-C6 82°; C4-C5-C6-O7 -63°; C5-C6-O7-H23 69°; C5-C6-N8-N9 -84°; C6-N8-N9-H25 -86°                                      4.5
3          C3-C4-C5-C6 -108°; C4-C5-C6-O7 -69°; C5-C6-O7-H23 168°; C5-C6-N8-N9 65°; C6-N8-N9-H25 80°; hydrogen bond O15-H···N11 2.10 Å   6.5
4          C3-C4-C5-C6 112°; C4-C5-C6-O7 67°; C5-C6-O7-H23 -169°; C5-C6-N8-N9 -174°; C6-N8-N9-H25 94°; hydrogen bond O15-H···N11 2.22 Å  14.0
5          C3-C4-C5-C6 95°; C4-C5-C6-O7 -176°; C5-C6-O7-H23 163°; C5-C6-N8-N9 88°; C6-N8-N9-H25 92°; hydrogen bond O15-H···N11 2.27 Å    20.1

### C#Cc1c(CN)ccc(C=C)c1SCNS(=O)(=O)c1ccccn1

conformer  shape                                                                                               energy above the lowest (kJ/mol)
1          C3-C4-C5-N6 83°; C4-C5-N6-H28 -64°; C8-C9-C10-C11 31°; C9-C12-S13-C14 88°; C12-S13-C14-N15 74°      0.0
2          C3-C4-C5-N6 71°; C4-C5-N6-H28 -63°; C8-C9-C10-C11 -35°; C9-C12-S13-C14 -77°; C12-S13-C14-N15 -63°   7.7
3          C3-C4-C5-N6 -179°; C4-C5-N6-H28 -61°; C8-C9-C10-C11 33°; C9-C12-S13-C14 79°; C12-S13-C14-N15 61°    12.0
4          C3-C4-C5-N6 -170°; C4-C5-N6-H28 74°; C8-C9-C10-C11 32°; C9-C12-S13-C14 92°; C12-S13-C14-N15 -177°   12.5
5          C3-C4-C5-N6 72°; C4-C5-N6-H28 -63°; C8-C9-C10-C11 -34°; C9-C12-S13-C14 -58°; C12-S13-C14-N15 -143°  17.6

### C#Cc1c(CN)cncc1NC(=O)[C@@H]1C[C@H](C(=O)O)CCS1

conformer  shape                                                                                                                                             energy above the lowest (kJ/mol)
1          C3-C4-C5-N6 -79°; C4-C5-N6-H26 -178°; C9-C10-N11-C12 -3°; C10-N11-C12-O13 1°; N11-C12-C14-C15 170°; C12 on C14 equatorial; C17 on C16 equatorial  0.0
2          C3-C4-C5-N6 -75°; C4-C5-N6-H26 -63°; C9-C10-N11-C12 -1°; C10-N11-C12-O13 0°; N11-C12-C14-C15 172°; C12 on C14 equatorial; C17 on C16 equatorial   0.3
3          C3-C4-C5-N6 75°; C4-C5-N6-H26 -178°; C9-C10-N11-C12 -3°; C10-N11-C12-O13 0°; N11-C12-C14-C15 172°; C12 on C14 equatorial; C17 on C16 equatorial   1.2
4          C3-C4-C5-N6 -179°; C4-C5-N6-H26 60°; C9-C10-N11-C12 -3°; C10-N11-C12-O13 0°; N11-C12-C14-C15 83°; C12 on C14 equatorial; C17 on C16 equatorial    1.6

### C#Cc1c(CO)cc(C)cc1Cc1cnn[nH]1

conformer  shape                                                                              energy above the lowest (kJ/mol)
1          C3-C4-C5-O6 178°; C4-C5-O6-H21 180°; C10-C11-C12-C13 -95°; C11-C12-C13-C14 113°    0.0
2          C3-C4-C5-O6 -170°; C4-C5-O6-H21 71°; C10-C11-C12-C13 93°; C11-C12-C13-C14 -111°    0.3
3          C3-C4-C5-O6 73°; C4-C5-O6-H21 55°; C10-C11-C12-C13 94°; C11-C12-C13-C14 -111°      2.5
4          C3-C4-C5-O6 178°; C4-C5-O6-H21 180°; C10-C11-C12-C13 102°; C11-C12-C13-C14 153°    5.2
5          C3-C4-C5-O6 -177°; C4-C5-O6-H21 -179°; C10-C11-C12-C13 102°; C11-C12-C13-C14 -21°  8.3